Heats of reaction (calculated, isolated molecules, 298.15 K, machine-learned potential, ±0.03 eV):

| reaction | type | heat of reaction (eV) | ΔG (eV) |
| --- | --- | --- | --- |
| CC(=O)Oc1csc(Br)n1 + ClCl = O=C(CCl)Oc1csc(Br)n1 + Cl | chlorination of a saturated carbon | -0.969 | -0.930 |
| CC(=O)Oc1csc(Br)n1 + C = CC + O=COc1csc(Br)n1 | exchange of groups with methane | 0.458 | 0.450 |
| CC(=O)Oc1csc(Br)n1 + ClCl = CC(=O)Oc1nc(Br)sc1Cl + Cl | chlorination of the aromatic ring | -0.990 | -0.978 |
| CC(=O)Oc1csc(Br)n1 + O = CC(=O)O + Oc1csc(Br)n1 | hydrolysis of the C(=O)-O bond | -0.169 | -0.228 |
| COCC(=O)C=C(O)S(C)(=O)=O + CN = CN=C(C=C(O)S(C)(=O)=O)COC + O | imine formation with methylamine | -0.153 | -0.093 |
| COCC(=O)C=C(O)S(C)(=O)=O + ClCl = COC(Cl)C(=O)C=C(O)S(C)(=O)=O + Cl | chlorination of a saturated carbon | -1.257 | -1.210 |
| COCC(=O)C=C(O)S(C)(=O)=O + CO = COCC(O)(C=C(O)S(C)(=O)=O)OC | addition of methanol to the carbonyl group | -0.180 | 0.405 |
| COCC(=O)C=C(O)S(C)(=O)=O + O = COCC(=O)C(O)C(O)S(C)(=O)=O | addition of water to the C=C bond | -0.188 | 0.343 |
| COC(=O)c1cccc(-c2ccccc2)c1 + ClCl = COC(=O)c1cccc(-c2ccccc2Cl)c1 + Cl | chlorination of the aromatic ring | -1.201 | -1.169 |
| COC(=O)c1cccc(-c2ccccc2)c1 + C = COC=O + Cc1cccc(-c2ccccc2)c1 | exchange of groups with methane | 0.430 | 0.298 |
| COC(=O)c1cccc(-c2ccccc2)c1 + O[N+](=O)[O-] = COC(=O)c1cccc(-c2cccc([N+](=O)[O-])c2)c1 + O | nitration of the aromatic ring with nitric acid | -1.321 | -1.248 |
| COC(=O)c1cccc(-c2ccccc2)c1 + ClCl = O=C(OCCl)c1cccc(-c2ccccc2)c1 + Cl | chlorination of a saturated carbon | -1.222 | -1.184 |
| Fc1ccc(F)[nH]1 + ClCl = Fc1cc(Cl)c(F)[nH]1 + Cl | chlorination of the aromatic ring | -1.064 | -1.071 |
| Fc1ccc(F)[nH]1 + O[N+](=O)[O-] = O=[N+]([O-])c1cc(F)[nH]c1F + O | nitration of the aromatic ring with nitric acid | -1.124 | -1.082 |